Calculated dissociation curves of trimethylamine, CN(C)C and formamide, NC=O, N···H (gas phase, molecules kept rigid in the shapes that they have in contact, zero with the same shapes far apart, from a machine-learned potential, ±0.4 kJ/mol)

distance (Å): interaction energy (kJ/mol)
- 1.54: -17.1
- 1.74: -37.6
- 1.94: -42.2
- 2.14: -39.6
- 2.34: -34.4
- 2.64: -25.9
- 2.94: -18.9
- 3.44: -10.9
- 3.94: -6.4
- 4.94: -2.5
- 5.94: -1.1
- 7.94: -0.3